Reaction energies, calculated (isolated molecules, 298.15 K, ±2 to 5 kJ/mol):

{"reaction": "BrC1CCC(Br)C1 + ClCl = ClC1C(Br)CCC1Br + Cl", "heat_of_reaction_kj_per_mol": -118}
{"reaction": "BrC1CCC(Br)C1 + Cl = ClC1CCC(Br)C1 + Br", "heat_of_reaction_kj_per_mol": 8}
{"reaction": "BrC1CCC(Br)C1 + ClCl = ClC1(Br)CCC(Br)C1 + Cl", "heat_of_reaction_kj_per_mol": -114}
{"reaction": "BrC1CCC(Br)C1 = BrC1CC=CC1 + Br", "heat_of_reaction_kj_per_mol": 67}
{"reaction": "NC(N(NB(O)O)c1cnns1)N(C(F)F)C1CCNC1 + O[N+](=O)[O-] = NC(N(NB(O)O)c1snnc1[N+](=O)[O-])N(C(F)F)C1CCNC1 + O", "heat_of_reaction_kj_per_mol": -93}
{"reaction": "NC(N(NB(O)O)c1cnns1)N(C(F)F)C1CCNC1 + ClCl = NC(N(NB(O)O)c1snnc1Cl)N(C(F)F)C1CCNC1 + Cl", "heat_of_reaction_kj_per_mol": -96}
{"reaction": "NC(N(NB(O)O)c1cnns1)N(C(F)F)C1CCNC1 + ClCl = NC(N(NB(O)O)c1cnns1)N(C(F)F)C1(Cl)CCNC1 + Cl", "heat_of_reaction_kj_per_mol": -121}
{"reaction": "NC(N(NB(O)O)c1cnns1)N(C(F)F)C1CCNC1 + ClCl = NC(Cl)(N(NB(O)O)c1cnns1)N(C(F)F)C1CCNC1 + Cl", "heat_of_reaction_kj_per_mol": -100}
{"reaction": "CC(=O)COc1cccc(C)c1 + CO = COC(C)(O)COc1cccc(C)c1", "heat_of_reaction_kj_per_mol": -41}
{"reaction": "CC(=O)COc1cccc(C)c1 + NO = CC(COc1cccc(C)c1)=NO + O", "heat_of_reaction_kj_per_mol": -47}
{"reaction": "CC(=O)COc1cccc(C)c1 + CN = CN=C(C)COc1cccc(C)c1 + O", "heat_of_reaction_kj_per_mol": -5}
{"reaction": "CC(=O)COc1cccc(C)c1 + C#N = Cc1cccc(OCC(C)(O)C#N)c1", "heat_of_reaction_kj_per_mol": -51}
{"reaction": "CC(OO)[N+](=O)[O-] + ClCl = O=[N+]([O-])C(CCl)OO + Cl", "heat_of_reaction_kj_per_mol": -95}
{"reaction": "CC(OO)[N+](=O)[O-] + 3 [H][H] = CC(N)OO + 2 O", "heat_of_reaction_kj_per_mol": -452}
{"reaction": "CC(OO)[N+](=O)[O-] + CSC = CC(O)[N+](=O)[O-] + CS(C)=O", "heat_of_reaction_kj_per_mol": -192}
{"reaction": "CC(OO)[N+](=O)[O-] + C = CC + O=[N+]([O-])COO", "heat_of_reaction_kj_per_mol": 36}
{"reaction": "CCC1CCCC(O)S1 = CCC1CCCC(=O)S1 + [H][H]", "heat_of_reaction_kj_per_mol": 56}
{"reaction": "CCC1CCCC(O)S1 + ClCl = CC(Cl)C1CCCC(O)S1 + Cl", "heat_of_reaction_kj_per_mol": -127}
{"reaction": "CCC1CCCC(O)S1 = CCC1CCC=CS1 + O", "heat_of_reaction_kj_per_mol": 42}
{"reaction": "CCC1CCCC(O)S1 + ClCl = CCC1SC(O)CCC1Cl + Cl", "heat_of_reaction_kj_per_mol": -128}